## Effects of one substituent, computed (isolated molecules, 298.15 K, from a machine-learned potential, ±3 kJ/mol)

### Bond dissociation enthalpy

substituent	molecule	product	bond dissociation enthalpy (kJ/mol)
dimethylamino	COP(=O)(OC)c1cccc(CN(C)C)c1	COP(=O)(OC)c1c[c]ccc1 + [CH2]N(C)C	400
cyano	COP(=O)(OC)c1cccc(CC#N)c1	COP(=O)(OC)c1c[c]ccc1 + [CH2]C#N	400
acetyl	COP(=O)(OC)c1cccc(CC(C)=O)c1	COP(=O)(OC)c1c[c]ccc1 + [CH2]C(C)=O	407
carboxy	COP(=O)(OC)c1cccc(CC(=O)O)c1	COP(=O)(OC)c1c[c]ccc1 + [CH2]C(=O)O	412
methoxycarbonyl	COC(=O)Cc1cccc(P(=O)(OC)OC)c1	[CH2]C(=O)OC + COP(=O)(OC)c1c[c]ccc1	412
ethyl	CCCc1cccc(P(=O)(OC)OC)c1	[CH2]CC + COP(=O)(OC)c1c[c]ccc1	432
H	COP(=O)(OC)c1cccc(C)c1	COP(=O)(OC)c1c[c]ccc1 + [CH3]	433
aminomethyl	COP(=O)(OC)c1cccc(CCN)c1	COP(=O)(OC)c1c[c]ccc1 + [CH2]CN	436

### Exchange of bromine for chlorine with Cl

substituent	molecule	product	reaction enthalpy (kJ/mol)
methoxymethyl	COCCCC(Br)c1ccco1	COCCCC(Cl)c1ccco1 + Br	10
H	CCC(Br)c1ccco1	CCC(Cl)c1ccco1 + Br	10
methyl	CCCC(Br)c1ccco1	CCCC(Cl)c1ccco1 + Br	11
dimethylphosphino	CP(C)CCC(Br)c1ccco1	CP(C)CCC(Cl)c1ccco1 + Br	11
4-methoxyphenyl	COc1ccc(CCC(Br)c2ccco2)cc1	COc1ccc(CCC(Cl)c2ccco2)cc1 + Br	11
2-oxopropyl	CC(=O)CCCC(Br)c1ccco1	CC(=O)CCCC(Cl)c1ccco1 + Br	11